**Geometry, calculated (isolated molecules, Å, at the energy minimum)**

16
C3H7NO4S
H 1.67 -0.04 1.03
O 1.37 -0.32 -1.50
H 1.64 1.56 1.81
H -1.84 -0.02 -0.30
H -1.56 -0.75 -1.91
O 0.01 0.45 2.19
H -0.33 -0.42 1.94
H -0.04 2.20 0.17
C 1.04 0.80 1.31
O -0.19 1.49 -2.24
C -1.13 -0.54 -0.93
N 0.56 1.40 0.07
C -0.63 -1.81 -0.29
O -0.61 -1.98 0.90
S 0.26 0.55 -1.27
H -0.25 -2.58 -0.98

Structure: O=CCS(=O)(=O)NCO

28
C12H11F3O2
H 1.63 4.00 -2.76
C -0.61 -2.16 -1.32
F -3.42 -1.74 2.17
H -0.21 0.76 1.64
H 1.96 0.54 0.76
C 1.88 1.31 0.01
H 3.92 1.94 0.21
C 2.99 2.09 -0.31
C 1.70 3.25 -1.98
C -2.38 -1.27 2.86
H -0.35 2.61 -2.18
F -2.60 0.03 3.06
H 0.31 -1.61 -1.34
H -1.08 -2.31 -2.28
O -0.44 0.77 -0.43
C -1.51 -1.95 -0.14
C -1.09 -1.03 0.93
F -2.35 -1.87 4.04
C 0.59 2.48 -1.67
H -1.32 -4.13 -0.54
C 2.90 3.06 -1.30
C 0.69 1.52 -0.67
H 3.77 3.67 -1.55
H -2.58 -2.00 -0.32
H 0.07 -3.41 0.39
C -0.75 -3.24 -0.29
C -0.54 0.18 0.79
O -1.20 -1.50 2.25

Structure: FC(F)(F)O/C(=C/Oc1ccccc1)C1CC1

28
C12H11F3O2
H -3.36 4.11 -1.80
H 1.39 -2.79 1.95
C -1.76 1.24 -0.95
C -2.58 3.46 -1.42
C 0.82 -2.54 1.06
H 0.58 -3.41 -0.96
O 2.28 -0.96 -0.12
F 3.61 -1.55 1.57
C 0.60 -3.67 0.09
C -0.60 1.79 -0.43
H -0.87 -3.79 1.76
H 1.04 -4.62 0.33
C 3.30 -0.60 0.67
H -3.65 1.65 -1.85
F 4.36 -0.40 -0.09
H -1.31 -2.61 0.45
H 0.51 3.57 0.00
H -1.88 0.16 -1.00
H -0.83 -0.34 0.97
C -2.75 2.08 -1.44
O 0.45 1.04 0.06
C -0.54 -3.17 0.94
C -1.41 4.00 -0.90
C -0.41 3.17 -0.40
F 3.06 0.51 1.36
H -1.26 5.07 -0.89
C 1.05 -1.19 0.52
C 0.15 -0.20 0.53

Structure: FC(F)(F)O/C(=C\Oc1ccccc1)C1CC1

44
C16H23F3O2
H -1.65 1.46 2.66
H 1.59 -1.70 -3.75
H -0.10 -1.45 4.27
H -1.19 1.26 -0.67
H -0.14 0.93 3.44
C -0.89 -3.19 3.19
H -3.15 -1.71 3.90
C -2.26 -1.11 3.86
H 1.67 -1.30 -1.17
F 3.48 4.44 -3.23
C -0.91 -1.75 3.62
H -1.58 0.29 5.44
C -0.38 -0.69 -1.09
C -1.57 -0.97 1.19
C 2.43 3.66 -3.40
H 0.20 -0.65 -3.76
F 2.30 3.42 -4.71
H -2.30 -0.28 0.75
F 1.34 4.37 -3.04
H -2.98 0.85 4.52
C 2.07 0.30 -3.21
H 0.75 1.97 -3.47
C 0.81 1.59 -1.37
C -0.27 -0.84 0.42
H -1.95 -1.97 0.98
H -1.79 -3.46 2.65
O 2.58 2.56 -2.68
C 0.78 -1.39 -1.80
H 0.55 -2.46 -1.84
H 0.62 2.62 -1.09
H -0.81 -3.85 4.05
H 2.92 0.07 -2.57
H 2.46 0.46 -4.22
C -1.18 0.67 3.25
H 1.50 1.17 -0.63
O 0.81 -0.82 0.98
C 1.11 -0.89 -3.20
C -2.06 0.27 4.47
H -0.03 -3.38 2.54
C 1.48 1.61 -2.74
H -1.33 -1.15 -1.40
C -1.40 -0.72 2.65
C -0.51 0.82 -1.39
H -0.98 0.94 -2.37

Structure: C[C@@H]1[C@H]2CC[C@@]12CC(=O)[C@@H]1CCC[C@H](OC(F)(F)F)CC1

40
C17H20N2O
H -4.59 -0.85 -2.70
N -0.34 0.92 0.61
H -1.69 1.73 -3.20
C -1.04 1.05 -2.66
C 0.64 0.74 1.60
H 5.05 -0.67 5.58
C 1.70 1.74 3.53
C 2.54 0.61 3.67
H -2.19 1.52 -0.93
C 4.18 -1.66 3.87
H 0.14 2.67 2.44
C -2.92 -1.08 -4.01
H -2.37 -1.42 -1.48
H 1.34 -1.18 0.99
H -0.86 1.78 0.66
O -0.15 -1.00 -0.61
H -0.29 -0.80 -3.07
C 2.40 -0.45 2.73
C 4.31 -0.60 4.79
H -0.15 1.63 -2.38
N -0.65 -0.00 -3.57
C 0.78 1.80 2.53
H -2.65 -2.09 -3.67
H -3.53 -0.37 -0.70
H -1.21 -1.01 -5.29
C -1.75 0.62 -1.36
C 3.51 0.51 4.69
H 3.61 1.32 5.40
H -1.97 0.54 -5.05
C -2.84 -0.44 -1.54
H -3.84 0.67 -3.12
C -1.67 -0.38 -4.54
H 1.80 2.55 4.24
H -3.62 -1.21 -4.84
C -3.63 -0.37 -2.85
C 3.25 -1.59 2.86
C 1.44 -0.37 1.70
C -0.68 0.08 -0.42
H 4.81 -2.53 3.95
H 3.14 -2.40 2.15

Structure: O=C(Nc1ccc2ccccc2c1)[C@@H]1CCCCNC1

26
C8H13F3O2
H -0.13 1.74 -2.95
C -1.39 -0.40 0.56
H -2.07 -0.92 -0.12
H -0.10 2.65 0.40
C -0.10 -0.05 -0.20
F -0.55 -0.63 2.76
H 1.07 1.92 -1.65
C -0.19 -2.04 -1.52
H -0.38 1.88 1.96
C 0.39 1.23 -2.15
C -1.25 -1.24 1.80
C 0.88 0.75 0.63
H 1.18 2.62 1.62
H -0.76 -1.47 -2.26
H -1.88 0.53 0.85
H 2.81 0.93 1.43
F -2.46 -1.51 2.30
O -0.60 0.74 -1.27
H 0.98 0.41 -2.57
O 0.57 -1.17 -0.69
H -0.86 -2.67 -0.94
H 0.53 -2.67 -2.03
C 0.37 2.05 1.18
C 2.13 0.33 0.84
H 2.47 -0.61 0.44
F -0.65 -2.42 1.57

Structure: C=C(C)C(CC(F)(F)F)(OC)OC